Computed positions (Å), a relaxed molecule. Atoms in no particular order

Positions:
C1 0.670 3.436 -2.661
C2 -1.275 -1.631 1.726
H3 1.023 4.429 -2.916
H4 1.158 -0.301 1.562
H5 -2.179 -1.058 1.551
H6 -0.417 3.423 -2.616
C7 -1.177 -2.678 -0.540
H8 -0.065 -2.624 3.135
O9 1.980 3.684 -0.656
C10 -0.969 -2.058 2.950
C11 0.810 0.095 0.618
H12 1.924 1.891 0.769
H13 0.475 -2.431 0.817
C14 1.232 1.289 0.209
O15 0.781 1.800 -0.992
C16 -0.432 -1.895 0.518
C17 1.234 3.032 -1.335
H18 -1.472 -3.650 -0.149
O19 -0.051 -0.661 -0.108
H20 -2.072 -2.135 -0.841
H21 -1.612 -1.860 3.795
H22 0.978 2.720 -3.420
H23 -0.547 -2.819 -1.415

Bonds of each atom but hydrogen, with their lengths:
C1: H3 1.084, H6 1.088, C17 1.497, H22 1.088
C2: H5 1.085, C10 1.332, C16 1.497
C7: C16 1.512, H18 1.088, H20 1.089, H23 1.087
O9: C17 1.201
C10: C2 1.332, H8 1.082, H21 1.080
C11: H4 1.081, C14 1.331, O19 1.356
C14: C11 1.331, H12 1.075, O15 1.381
O15: C14 1.381, C17 1.357
C16: C2 1.497, C7 1.512, H13 1.095, O19 1.435
C17: C1 1.497, O9 1.201, O15 1.357
O19: C11 1.356, C16 1.435

Double bonds: C2=C10, O9=C17, C11=C14

C16 [C@@H]: H13, C7, O19 clockwise seen from C2
C11=C14 Z: O19 and O15 on the same side

SMILES: C=C[C@@H](C)O/C=C\OC(C)=O

Atoms in the order of the SMILES: C10, C2, C16, C7, O19, C11, C14, O15, C17, C1, O9